## Bonds broken and formed (computed, isolated molecules, 298.15 K, bond dissociation enthalpies in kcal/mol, machine-learned potential, ±0.4 kcal/mol)

CSCC(N)=O + hydrogen chloride (Cl) → CSCC(=O)Cl + ammonia (N)
Broken: C-N in CSCC(N)=O 100.1, Cl-H in hydrogen chloride (Cl) 103.0
Formed: C-Cl in CSCC(=O)Cl 83.4, N-H in ammonia (N) 107.2
ΔH = 203.1 - 190.6 = 12.5 kcal/mol